Calculated enthalpies of homolysis of OCPCCF (gas phase, 298.15 K, from a machine-learned potential, ±0.4 kcal/mol):

bond	radicals formed	enthalpy of homolysis (kcal/mol)
C-P	[CH2]O + FCC[PH]	68.0
C-P	OC[PH] + [CH2]CF	74.4
P-H	OC[P]CCF + [H]	82.0
C-C	[CH2]PCO + [CH2]F	87.0
C-O	[OH] + [CH2]PCCF	87.5
C-H	O[CH]PCCF + [H]	92.4
C-H	OCP[CH]CF + [H]	95.0
O-H	[O]CPCCF + [H]	97.8
C-H	OCPC[CH]F + [H]	98.6
C-F	[CH2]CPCO + [F]	112.2